## Geometry, calculated (isolated molecules, Å, at the energy minimum)

20
C5H11ClN2O
H -1.11 -1.18 1.66
C -0.39 0.72 1.87
H 0.63 -0.52 -2.35
H -1.54 0.62 -0.56
H -0.91 1.64 2.12
O 2.27 0.60 -1.73
H 1.71 0.93 1.19
N -1.57 -1.41 -0.85
H 0.37 1.19 -1.97
H 0.03 0.32 2.79
C 0.90 0.29 -1.67
C 0.44 -0.06 -0.27
Cl 1.28 -1.61 0.21
C 0.70 0.98 0.80
H 2.76 -0.20 -1.49
H -1.15 -2.26 -0.51
H -2.57 -1.49 -0.73
C -1.08 -0.28 -0.14
H 0.57 1.97 0.35
N -1.34 -0.26 1.31

Structure: N[C@H]1NCC[C@]1(Cl)CO

27
C8H16N2S
H -2.57 -0.79 -1.22
C 1.52 -0.43 -1.98
H 0.41 1.96 1.02
N -2.65 0.17 -0.93
H -0.82 -0.96 3.00
H -2.57 -0.73 1.46
C -1.67 0.47 0.09
H 1.03 -1.00 1.40
C 0.66 -0.04 1.74
N -1.63 -0.57 1.12
H 2.70 -1.07 -0.28
H -1.95 1.44 0.53
H -0.33 1.49 -1.19
H 0.15 -1.47 -0.69
C -0.77 -0.19 2.24
H -1.09 0.76 2.70
H -3.59 0.30 -0.57
C 0.71 0.99 0.61
H 1.31 0.29 2.55
H -0.59 -0.75 -2.11
H 3.60 -0.10 -1.44
S 2.38 1.30 -0.00
H 1.51 0.43 -2.67
C 0.15 -0.59 -1.33
C -0.27 0.64 -0.52
H 1.75 -1.32 -2.57
C 2.63 -0.22 -0.96

Structure: N[C@H]1NCC[C@H]2SCCC[C@@H]12

27
C8H16N2S
H -2.04 -0.62 -0.16
H 0.51 -2.10 -1.27
C 0.50 -1.01 -1.22
C -1.33 -1.10 0.52
H 2.20 -0.90 -2.33
H -2.05 0.87 3.30
H -2.45 1.19 1.62
H -0.26 -0.93 -3.12
H 0.78 -1.08 0.88
H -1.39 -2.17 0.33
C 0.23 0.90 0.38
H 2.34 0.90 0.77
N 1.87 -0.57 -1.43
N -0.50 -0.58 -2.21
C 2.03 0.88 -1.35
C -1.74 -0.82 1.97
H 3.07 1.12 -1.56
C -1.75 0.67 2.27
S -0.11 1.41 2.09
C 0.07 -0.61 0.20
H -1.06 -1.32 2.65
H -0.53 0.43 -2.28
H 1.74 2.43 0.12
C 1.65 1.35 0.05
H -0.48 1.43 -0.26
H 1.42 1.42 -2.09
H -2.74 -1.22 2.14

Structure: N[C@H]1NCC[C@@H]2SCCC[C@@H]12

19
C5H11ClN2
N 1.07 -2.14 -0.82
C 0.36 1.53 -0.26
H 1.92 0.34 -1.18
C 1.18 0.26 -0.39
H -0.36 -1.30 1.23
H 0.45 -2.94 -0.91
C -1.59 0.12 0.44
H -0.35 1.28 1.76
H -0.07 1.73 -1.25
H 1.00 2.37 -0.01
C -0.77 1.37 0.75
H -2.11 0.25 -0.51
H -1.41 2.25 0.74
H -0.22 -0.74 -1.61
Cl 2.13 -0.01 1.12
N -0.79 -1.09 0.33
C 0.28 -0.95 -0.65
H 1.64 -2.29 0.00
H -2.36 -0.04 1.20

Structure: N[C@H]1NCCC[C@H]1Cl

19
C5H11ClN2
C 0.39 -1.74 -0.19
N 0.42 0.46 -1.21
H 1.48 -1.73 -0.07
H 0.55 -1.31 -2.30
C -0.27 -1.14 1.05
H -1.39 1.02 -0.23
H 0.03 -1.66 1.96
Cl -0.77 1.06 2.55
C 0.03 -0.93 -1.42
H 0.08 -2.78 -0.31
H 1.04 2.60 0.01
H -1.35 -1.23 0.97
C -0.30 1.09 -0.12
C 0.08 0.34 1.15
H -1.05 -1.03 -1.60
H 1.14 0.48 1.34
H 0.27 1.01 -2.04
H -0.43 2.99 0.59
N 0.05 2.49 -0.15

Structure: N[C@H]1NCCC[C@@H]1Cl

34
C10H16F3N3O2
H -1.17 -1.83 0.90
H -1.17 0.18 2.15
C -1.11 0.84 1.28
C -1.25 -1.32 -0.06
C 0.77 -2.46 -0.67
N -2.66 -1.12 -0.29
H 1.14 1.05 2.91
H -0.74 2.59 2.46
H 1.87 1.52 -0.01
H -2.84 -0.80 -1.23
H 2.81 0.57 1.14
C 1.15 1.66 2.00
H -0.64 -1.77 -1.96
F -1.77 0.36 -2.63
N 1.54 -1.25 -0.45
C -0.27 2.06 1.63
H -0.25 2.75 0.79
H 2.80 0.17 -1.27
C 0.97 -0.37 0.56
H -2.13 1.10 1.02
H 0.90 -0.95 1.48
N -0.61 -2.19 -1.03
O 2.62 -1.46 -2.45
H 1.75 2.55 2.22
H 0.77 -3.03 0.26
C -0.48 0.00 0.17
O -0.25 0.77 -1.05
F -0.63 2.18 -2.62
C 2.36 -0.81 -1.46
C 1.80 0.87 0.87
C -1.20 1.29 -1.83
F -2.19 1.89 -1.17
H 1.26 -3.03 -1.45
H -3.13 -2.01 -0.19

Structure: N[C@H]1NCN(C=O)[C@H]2CCCC[C@]12OC(F)(F)F